**Proton affinities, calculated (gas phase, 298.15 K, machine-learned potential, ±2 kJ/mol)**

**CC#CCOC(=O)OC**

{"ion_formed": "CC#CCOC(=[OH+])OC", "atom": "O", "proton_affinity_kj_per_mol": 842.8}
{"ion_formed": "CC#CC[OH+]C(=O)OC", "atom": "O", "proton_affinity_kj_per_mol": 758.7}
{"ion_formed": "CC#CCOC(=O)[OH+]C", "atom": "O", "proton_affinity_kj_per_mol": 747.4}

**Cc1nc(C(N)=O)co1**

{"ion_formed": "Cc1[nH+]c(C(N)=O)co1", "atom": "N", "proton_affinity_kj_per_mol": 893.3}
{"ion_formed": "Cc1nc(C(N)=[OH+])co1", "atom": "O", "proton_affinity_kj_per_mol": 888.1}

**CC(C)C(C)CC(=O)O**

{"ion_formed": "CC(C)C(C)CC(O)=[OH+]", "atom": "O", "proton_affinity_kj_per_mol": 817.7}

**CSN=CC=CO**

{"ion_formed": "CS[NH+]=CC=CO", "atom": "N", "proton_affinity_kj_per_mol": 910.2}
{"ion_formed": "C[SH+]N=CC=CO", "atom": "S", "proton_affinity_kj_per_mol": 832.8}

**NC(=O)C=CCC(N)=O**

{"ion_formed": "NC(=O)CC=CC(N)=[OH+]", "atom": "O", "proton_affinity_kj_per_mol": 954.6}
{"ion_formed": "NC(=O)C=CCC(N)=[OH+]", "atom": "O", "proton_affinity_kj_per_mol": 951.9}